Reaction thermochemistry, calculated (isolated molecules, 298.15 K, from a machine-learned potential, ±2 kJ/mol):

{"reaction": "C=C(Cl)C1CC1 + hydrogen bromide, Br = ClC(CBr)C1CC1", "delta_h_kj_per_mol": -67.4}